Isomers, calculated (isolated molecules, 298.15 K):

C15H16N4 (±0.8 kcal/mol):

isomer,relative enthalpy (kcal/mol)
CN(C/N=N/c1ccccn1)c1cccc2c1CC2,51.9
C[C@H](CCc1ccc2ccccc2c1)n1ncnn1,1.7
Nc1nnc(CCCc2ccccc2)c2c[nH]cc12,0.1
N#Cc1ccc2c(c1NCc1cc[nH]c1)CCNC2,0.0

C5H14BN3O3 (±0.2 kcal/mol):

isomer,relative enthalpy (kcal/mol)
NN[C@H]1CNCOC[C@H]1B(O)O,0.4
NN[C@H]1CNCOC[C@@H]1B(O)O,0.0

C2H6N2O (±0.2 kcal/mol):

isomer,relative enthalpy (kcal/mol)
CN(C)N=O,63.4
C[C@H](N)N=O,61.5
N/N=C/CO,44.2
N[C@H]1N[C@H]1O,39.2
NCC(N)=O,0.0

C8H13NO (±0.2 kcal/mol):

isomer,relative enthalpy (kcal/mol)
CC(=O)N/C=C(\C)C1CC1,0.8
CC(=O)N/C=C(/C)C1CC1,0.0

C14H15NO (±0.3 kcal/mol):

isomer,relative enthalpy (kcal/mol)
N#Cc1ccc([C@H](O)/C=C\C2CCC2)cc1,1.5
N#Cc1ccc([C@H](O)/C=C/C2CCC2)cc1,0.0

C7H10O3S (±0.2 kcal/mol):

isomer,relative enthalpy (kcal/mol)
CS/C=C\C(=O)COC(C)=O,2.3
CS/C=C/C(=O)COC(C)=O,0.0